Conformers of N#Cc1ccc(CCCCN)cc1, computed (isolated molecules, atoms numbered as in the SMILES, hydrogens last, from a machine-learned potential, ±0.4 kJ/mol)

conformer: shape, energy above the lowest (kJ/mol)
1: C5-C6-C7-C8 -70°; C6-C7-C8-C9 -64°; C7-C8-C9-C10 176°; C8-C9-C10-N11 -64°; C9-C10-N11-H24 176°, 0.0
2: C5-C6-C7-C8 93°; C6-C7-C8-C9 -176°; C7-C8-C9-C10 -58°; C8-C9-C10-N11 -54°; C9-C10-N11-H24 -63°, 0.1
3: C5-C6-C7-C8 105°; C6-C7-C8-C9 -64°; C7-C8-C9-C10 -178°; C8-C9-C10-N11 64°; C9-C10-N11-H24 70°, 0.5
4: C5-C6-C7-C8 113°; C6-C7-C8-C9 -59°; C7-C8-C9-C10 -59°; C8-C9-C10-N11 -54°; C9-C10-N11-H24 -64°, 0.6
5: C5-C6-C7-C8 -75°; C6-C7-C8-C9 -65°; C7-C8-C9-C10 -179°; C8-C9-C10-N11 178°; C9-C10-N11-H24 -176°, 0.7